## Calculated enthalpies of isomers (isolated molecules, 298.15 K)

### C5H6F3N (±1.7 kJ/mol)

isomer,relative enthalpy (kJ/mol)
N/C=C/C=C/C(F)(F)F,18.7
NC=C=CCC(F)(F)F,93.3
FC(F)(F)N1C=CCC1,0.0
FC/N=C/C=C/C(F)F,85.6
C=C(N)/C=C/C(F)(F)F,23.5

### C11H12O3S (±3 kJ/mol)

isomer,relative enthalpy (kJ/mol)
CSC(=O)CCC(=O)Oc1ccccc1,0.0
COc1ccc(CC(=O)C(=O)CS)cc1,114.7

### C17H24N4OS2 (±1.4 kJ/mol)

isomer,relative enthalpy (kJ/mol)
O=C(N[C@@H]1NCC[C@@H]2[C@H](S)CCS[C@H]2N1)N[C@H]1Cc2ccccc21,0.0
O=C(N[C@@H]1NCC[C@@H]2[C@H](S)CCS[C@H]2N1)N[C@@H]1Cc2ccccc21,4.3
O=C(N[C@@H]1NCC[C@@H]2[C@H](S)CCS[C@@H]2N1)N[C@@H]1Cc2ccccc21,16.8
O=C(N[C@@H]1NCC[C@@H]2[C@@H](S)CCS[C@@H]2N1)N[C@@H]1Cc2ccccc21,12.9

### C8H15NO (±0.8 kJ/mol)

isomer,relative enthalpy (kJ/mol)
O[C@@H]1CCN[C@@H]2CC[C@@H]2C1,0.0
O[C@@H]1CCN[C@H]2CC[C@H]2C1,6.0
O[C@@H]1CCN[C@@H]2CC[C@H]2C1,9.7
O[C@@H]1CCN[C@H]2CC[C@@H]2C1,9.6

### C13H21N5OS (±1.3 kJ/mol)

isomer,relative enthalpy (kJ/mol)
CS[C@@H](O[C@H]1NCCC[C@H]1N(C)C)c1ncc(C#N)[nH]1,0.0
CS[C@@H](O[C@@H]1NCCC[C@@H]1N(C)C)c1ncc(C#N)[nH]1,21.6
CS[C@@H](O[C@H]1NCCC[C@@H]1N(C)C)c1ncc(C#N)[nH]1,1.4
CS[C@@H](O[C@@H]1NCCC[C@H]1N(C)C)c1ncc(C#N)[nH]1,10.5

### C6H7NOS (±0.8 kJ/mol)

isomer,relative enthalpy (kJ/mol)
CS[C@@H](C=O)/C=C\C#N,0.0
CS[C@@H](C=O)/C=C/C#N,1.9

### C10H14O2 (±0.9 kJ/mol)

isomer,relative enthalpy (kJ/mol)
C=C(C)/C(O)=C/C(=O)CC1CC1,0.0
C=C(C)/C(O)=C\C(=O)CC1CC1,56.5

### C7H10F3NO3 (±1 kJ/mol)

isomer,relative enthalpy (kJ/mol)
CN(C)/C=C/C(=O)OCOC(F)(F)F,0.0
CN(C)/C=C\C(=O)OCOC(F)(F)F,22.3